# Reaction thermochemistry (computed, isolated molecules, 298.15 K, machine-learned potential, ±0.7 kcal/mol)

reaction	reaction enthalpy (kcal/mol)	Gibbs energy of reaction (kcal/mol)	log10 K
C#CCS(=O)(=O)NC[N+](=O)[O-] + methane, C -> propyne, C#CC + CS(=O)(=O)NC[N+](=O)[O-]	-0.6	-2.4	1.8
C#CCS(=O)(=O)NCc1ccccc1 + hydrogen, [H][H] -> C=CCS(=O)(=O)NCc1ccccc1	-43.0	-34.1	25.0
C=CCNS(=O)(=O)CC(C)(C)C + hydrogen chloride, Cl -> CC(Cl)CNS(=O)(=O)CC(C)(C)C	-19.7	-8.3	6.1
C=CCNS(=O)(=O)CC(C)C + methane, C -> C=CCNS(C)(=O)=O + isobutane, CC(C)C	2.9	1.0	-0.7
C=CCNS(=O)(=O)CC(F)(F)F + hydrogen bromide, Br -> CC(Br)CNS(=O)(=O)CC(F)(F)F	-20.2	-8.8	6.5
C=CCNS(=O)(=O)CC=O + hydrogen cyanide, C#N -> C=CCNS(=O)(=O)CC(O)C#N	-16.1	-3.7	2.7